Bonds broken and formed, calculated (isolated molecules, 298.15 K, bond dissociation enthalpies in kcal/mol, ±0.6 kcal/mol)

COC(O)CS + Cl (hydrogen chloride) -> COC(O)CCl + S (hydrogen sulfide)
Broken: C-S in COC(O)CS 78.1, Cl-H in Cl (hydrogen chloride) 103.0
Formed: C-Cl in COC(O)CCl 85.3, S-H in S (hydrogen sulfide) 90.9
ΔH = 181.1 - 176.2 = 4.9 kcal/mol

O=C(O)c1ccc(C2CC2)s1 + Cl (hydrogen chloride) -> O=C(O)c1ccc(C2CC2Cl)s1 + [H][H] (hydrogen)
Broken: C-H in O=C(O)c1ccc(C2CC2)s1 108.4, Cl-H in Cl (hydrogen chloride) 103.0
Formed: C-Cl in O=C(O)c1ccc(C2CC2Cl)s1 90.7, H-H in [H][H] (hydrogen) 104.1
ΔH = 211.4 - 194.8 = 16.6 kcal/mol

COC(=O)C(N)C(=O)OCC(=O)O + OO (hydrogen peroxide) -> O=C(O)COO + COC(=O)C(N)C(=O)O
Broken: O-C in COC(=O)C(N)C(=O)OCC(=O)O 100.3, O-O in OO (hydrogen peroxide) 50.1
Formed: O-O in O=C(O)COO 47.0, C-O in COC(=O)C(N)C(=O)O 109.2
ΔH = 150.4 - 156.2 = -5.8 kcal/mol

c1ccc(C2CCC(c3ccccc3)CC2)cc1 + ClCl (chlorine) -> Cl (hydrogen chloride) + ClC1CC(c2ccccc2)CCC1c1ccccc1
Broken: H-C in c1ccc(C2CCC(c3ccccc3)CC2)cc1 98.9, Cl-Cl in ClCl (chlorine) 57.8
Formed: H-Cl in Cl (hydrogen chloride) 103.0, C-Cl in ClC1CC(c2ccccc2)CCC1c1ccccc1 85.4
ΔH = 156.7 - 188.4 = -31.7 kcal/mol